# Calculated enthalpies of isomers (gas phase, 298.15 K, machine-learned potential, ±0.9 kJ/mol)

## C8H9F3

{"isomer": "C[C@H]1C=C[C@H](C(F)(F)F)C=C1", "enthalpy_above_the_lowest_of_these_kj_per_mol": 0.3}
{"isomer": "C[C@H]1C=C[C@@H](C(F)(F)F)C=C1", "enthalpy_above_the_lowest_of_these_kj_per_mol": 0.0}

## C13H22O

{"isomer": "C1CO[C@@H]2CCCC[C@@H]2[C@H]2CC[C@@H]2C1", "enthalpy_above_the_lowest_of_these_kj_per_mol": 0.0}
{"isomer": "C1CO[C@@H]2CCCC[C@@H]2[C@@H]2CC[C@@H]2C1", "enthalpy_above_the_lowest_of_these_kj_per_mol": 31.3}
{"isomer": "C1CO[C@@H]2CCCC[C@@H]2[C@@H]2CC[C@H]2C1", "enthalpy_above_the_lowest_of_these_kj_per_mol": 0.5}
{"isomer": "C1CO[C@@H]2CCCC[C@H]2[C@@H]2CC[C@@H]2C1", "enthalpy_above_the_lowest_of_these_kj_per_mol": 9.9}

## C9H18O2

{"isomer": "CC(C)[C@@H](O)[C@H](O)CC1CC1", "enthalpy_above_the_lowest_of_these_kj_per_mol": 3.1}
{"isomer": "CC(C)[C@@H](O)[C@@H](O)CC1CC1", "enthalpy_above_the_lowest_of_these_kj_per_mol": 0.0}

## C10H6F2N8O

{"isomer": "C#Cc1nc(F)c(C=O)c(/N=C(\\NC)n2nnnc2F)n1", "enthalpy_above_the_lowest_of_these_kj_per_mol": 0.0}
{"isomer": "C#Cc1nc(F)c(C=O)c(/N=C(/NC)n2nnnc2F)n1", "enthalpy_above_the_lowest_of_these_kj_per_mol": 6.3}